Bond strengths of C[Si](C)(C)c1nc(N)nnc1OB(O)O (computed, gas phase, 298.15 K, from a machine-learned potential, ±3 kJ/mol)

bond,radicals formed,bond dissociation enthalpy (kJ/mol)
C-Si,[CH3] + C[Si](C)c1nc(N)nnc1OB(O)O,382
C-Si,C[Si](C)C + Nc1n[c]c(OB(O)O)nn1,415
C-H,[CH2][Si](C)(C)c1nc(N)nnc1OB(O)O + [H],423
N-H,C[Si](C)(C)c1nc([NH])nnc1OB(O)O + [H],426
C-N,C[Si](C)(C)c1n[c]nnc1OB(O)O + [NH2],465
C-O,C[Si](C)(C)c1[c]nnc(N)n1 + [O]B(O)O,486
B-O,C[Si](C)(C)c1nc(N)nnc1[O] + O[B]O,500
O-H,C[Si](C)(C)c1nc(N)nnc1OB([O])O + [H],505
B-O,C[Si](C)(C)c1nc(N)nnc1O[B]O + [OH],632